## Calculated conformers (isolated molecules, atoms numbered as in the SMILES, hydrogens last, machine-learned potential, ±0.1 kcal/mol)

### C#Cc1ccccc1/C=N/O

conformer: shape, ΔE (kcal/mol)
1: C7-C8-C9-N10 0°; C9-N10-O11-H18 180°, 0.00
2: C7-C8-C9-N10 179°; C9-N10-O11-H18 -180°, 3.37

### C#Cc1ccccc1C[C@H](O)NN

1: C7-C8-C9-C10 -77°; C8-C9-C10-O11 63°; C9-C10-O11-H22 -170°; C9-C10-N12-N13 -74°; C10-N12-N13-H24 -150°, 0.00
2: C7-C8-C9-C10 -100°; C8-C9-C10-O11 -179°; C9-C10-O11-H22 -166°; C9-C10-N12-N13 -179°; C10-N12-N13-H24 88°, 0.31
3: C7-C8-C9-C10 -87°; C8-C9-C10-O11 -62°; C9-C10-O11-H22 -12°; C9-C10-N12-N13 73°; C10-N12-N13-H24 33°, 0.41
4: C7-C8-C9-C10 84°; C8-C9-C10-O11 180°; C9-C10-O11-H22 -165°; C9-C10-N12-N13 -91°; C10-N12-N13-H24 92°, 1.03
5: C7-C8-C9-C10 -74°; C8-C9-C10-O11 68°; C9-C10-O11-H22 -166°; C9-C10-N12-N13 -70°; C10-N12-N13-H24 42°, 1.31

### C#Cc1ccccc1Oc1nc(C(=O)O)cc(C(=O)[C@](S)(Cl)Br)n1

1: C7-C8-O9-C10 106°; C8-O9-C10-N11 171°; N11-C12-C13-O14 -180°; C12-C13-O15-H30 0°; C16-C17-C18-O19 19°; hydrogen bond O15-H···N11 2.01 Å, 0.00
2: C7-C8-O9-C10 106°; C8-O9-C10-N11 176°; N11-C12-C13-O14 -179°; C12-C13-O15-H30 0°; C16-C17-C18-O19 14°; hydrogen bond O15-H···N11 2.01 Å, 2.26
3: C7-C8-O9-C10 105°; C8-O9-C10-N11 173°; N11-C12-C13-O14 -176°; C12-C13-O15-H30 -180°; C16-C17-C18-O19 18°, 2.78
4: C7-C8-O9-C10 -109°; C8-O9-C10-N11 -169°; N11-C12-C13-O14 176°; C12-C13-O15-H30 -180°; C16-C17-C18-O19 18°, 3.04
5: C7-C8-O9-C10 106°; C8-O9-C10-N11 172°; N11-C12-C13-O14 3°; C12-C13-O15-H30 -180°; C16-C17-C18-O19 18°, 3.83

### C#Cc1ccccc1[P@](C)CNc1n[nH]c2cnncc12

1: C7-C8-P9-C10 -5°; C8-P9-C11-N12 45°; P9-C11-N12-C13 176°; C11-N12-C13-N14 -17°, 0.00
2: C7-C8-P9-C10 -6°; C8-P9-C11-N12 45°; P9-C11-N12-C13 177°; C11-N12-C13-N14 -17°, 0.01
3: C7-C8-P9-C10 -8°; C8-P9-C11-N12 -172°; P9-C11-N12-C13 -176°; C11-N12-C13-N14 13°, 1.43
4: C7-C8-P9-C10 109°; C8-P9-C11-N12 -81°; P9-C11-N12-C13 -177°; C11-N12-C13-N14 -14°, 1.47
5: C7-C8-P9-C10 -6°; C8-P9-C11-N12 47°; P9-C11-N12-C13 173°; C11-N12-C13-N14 130°, 1.78

### C#Cc1ccccc1S(=O)(=O)Nc1ccnc2c[nH]cc12

1: C7-C8-S9-O10 -132°; C8-S9-N12-C13 -60°; S9-N12-C13-C14 -59°, 0.00
2: C7-C8-S9-O10 -2°; C8-S9-N12-C13 48°; S9-N12-C13-C14 -118°, 0.11
3: C7-C8-S9-O10 3°; C8-S9-N12-C13 -51°; S9-N12-C13-C14 115°, 0.12

### C#Cc1ccccc1Sc1n[nH]cc1SC

1: C7-C8-S9-C10 40°; C8-S9-C10-N11 -125°; C13-C14-S15-C16 -117°, 0.00
2: C7-C8-S9-C10 11°; C8-S9-C10-N11 -88°; C13-C14-S15-C16 116°, 0.12
3: C7-C8-S9-C10 -119°; C8-S9-C10-N11 23°; C13-C14-S15-C16 -105°, 0.54
4: C7-C8-S9-C10 -120°; C8-S9-C10-N11 -127°; C13-C14-S15-C16 91°, 0.62
5: C7-C8-S9-C10 -129°; C8-S9-C10-N11 -139°; C13-C14-S15-C16 -117°, 0.87